Calculated deprotonation enthalpies (isolated molecules, 298.15 K, ±2 kJ/mol):

**COC(=O)C#CCCO**

| ion formed | atom | deprotonation enthalpy (kJ/mol) |
| --- | --- | --- |
| COC(=O)C#CCC[O-] | O | 1520 |

**COCC#CCCO**

| ion formed | atom | deprotonation enthalpy (kJ/mol) |
| --- | --- | --- |
| COCC#CCC[O-] | O | 1550 |

**COCC#CCN**

| ion formed | atom | deprotonation enthalpy (kJ/mol) |
| --- | --- | --- |
| COCC#CC[NH-] | N | 1630 |

**COCC#CC[N+](=O)[O-]**

| ion formed | atom | deprotonation enthalpy (kJ/mol) |
| --- | --- | --- |
| COCC#C[CH-][N+](=O)[O-] | C | 1412 |